# Conformers, computed (gas phase, atoms numbered as in the SMILES, hydrogens last, ±0.004 eV)

## NCc1cccc(CCCc2ccccc2)c1

| conformer | shape | relative energy (eV) |
| --- | --- | --- |
| 1 | H18-N1-C2-C3 -58°; N1-C2-C3-C4 -90°; C6-C7-C8-C9 -62°; C7-C8-C9-C10 -60°; C8-C9-C10-C11 -60° | 0.000 |
| 2 | H18-N1-C2-C3 -57°; N1-C2-C3-C4 -95°; C6-C7-C8-C9 115°; C7-C8-C9-C10 -57°; C8-C9-C10-C11 90° | 0.007 |
| 3 | H18-N1-C2-C3 -58°; N1-C2-C3-C4 90°; C6-C7-C8-C9 116°; C7-C8-C9-C10 -61°; C8-C9-C10-C11 -61° | 0.007 |
| 4 | H18-N1-C2-C3 -58°; N1-C2-C3-C4 91°; C6-C7-C8-C9 -112°; C7-C8-C9-C10 62°; C8-C9-C10-C11 61° | 0.009 |
| 5 | H18-N1-C2-C3 64°; N1-C2-C3-C4 -138°; C6-C7-C8-C9 -117°; C7-C8-C9-C10 60°; C8-C9-C10-C11 60° | 0.009 |

## C[Si](C)(C)C[SiH2]C(N)=O

| conformer | shape | relative energy (eV) |
| --- | --- | --- |
| 1 | C1-Si2-C5-Si6 73°; Si2-C5-Si6-C7 75°; C5-Si6-C7-N8 -144°; Si6-C7-N8-H23 -180° | 0.000 |
| 2 | C1-Si2-C5-Si6 90°; Si2-C5-Si6-C7 -58°; C5-Si6-C7-N8 -128°; Si6-C7-N8-H23 -178° | 0.003 |
| 3 | C1-Si2-C5-Si6 -155°; Si2-C5-Si6-C7 -56°; C5-Si6-C7-N8 -123°; Si6-C7-N8-H23 -2° | 0.003 |
| 4 | C1-Si2-C5-Si6 178°; Si2-C5-Si6-C7 -176°; C5-Si6-C7-N8 -137°; Si6-C7-N8-H23 2° | 0.036 |

## Cc1ccc(CC(=O)/C=C(/O)P(C)C)cc1

| conformer | shape | relative energy (eV) |
| --- | --- | --- |
| 1 | C4-C5-C6-C7 -117°; C5-C6-C7-O8 -113°; C6-C7-C9-C10 -170°; C9-C10-O11-H25 177°; C9-C10-P12-C13 -80° | 0.000 |
| 2 | C4-C5-C6-C7 118°; C5-C6-C7-O8 115°; C6-C7-C9-C10 169°; C9-C10-O11-H25 -177°; C9-C10-P12-C13 80° | 0.001 |
| 3 | C4-C5-C6-C7 -29°; C5-C6-C7-O8 111°; C6-C7-C9-C10 -10°; C9-C10-O11-H25 -1°; C9-C10-P12-C13 114° | 0.051 |
| 4 | C4-C5-C6-C7 -120°; C5-C6-C7-O8 -108°; C6-C7-C9-C10 -173°; C9-C10-O11-H25 -177°; C9-C10-P12-C13 -59° | 0.073 |
| 5 | C4-C5-C6-C7 -83°; C5-C6-C7-O8 92°; C6-C7-C9-C10 144°; C9-C10-O11-H25 168°; C9-C10-P12-C13 -30° | 0.078 |

## Cc1ccc(CC(=O)/C=C(\O)P(C)C)cc1

| conformer | shape | relative energy (eV) |
| --- | --- | --- |
| 1 | C4-C5-C6-C7 70°; C5-C6-C7-O8 -122°; C6-C7-C9-C10 180°; C9-C10-O11-H25 0°; C9-C10-P12-C13 -128°; hydrogen bond O11-H···O8 1.65 Å | 0.000 |
| 2 | C4-C5-C6-C7 -115°; C5-C6-C7-O8 -110°; C6-C7-C9-C10 -179°; C9-C10-O11-H25 0°; C9-C10-P12-C13 133°; hydrogen bond O11-H···O8 1.67 Å | 0.019 |
| 3 | C4-C5-C6-C7 69°; C5-C6-C7-O8 -114°; C6-C7-C9-C10 -179°; C9-C10-O11-H25 0°; C9-C10-P12-C13 132°; hydrogen bond O11-H···O8 1.68 Å | 0.019 |
| 4 | C4-C5-C6-C7 -110°; C5-C6-C7-O8 -111°; C6-C7-C9-C10 -177°; C9-C10-O11-H25 0°; C9-C10-P12-C13 139°; hydrogen bond O11-H···O8 1.67 Å | 0.019 |
| 5 | C4-C5-C6-C7 -110°; C5-C6-C7-O8 -127°; C6-C7-C9-C10 -180°; C9-C10-O11-H25 0°; C9-C10-P12-C13 136°; hydrogen bond O11-H···O8 1.67 Å | 0.023 |

## CC(=O)Nc1cc(C(C)(C)C)nc(C(F)(F)F)c1

| conformer | shape | relative energy (eV) |
| --- | --- | --- |
| 1 | C1-C2-N4-C5 -176°; C2-N4-C5-C6 -2°; C6-C7-C8-C9 -1°; N12-C13-C14-F15 179° | 0.000 |
| 2 | C1-C2-N4-C5 -178°; C2-N4-C5-C6 -1°; C6-C7-C8-C9 179°; N12-C13-C14-F15 -180° | 0.028 |
| 3 | C1-C2-N4-C5 178°; C2-N4-C5-C6 -179°; C6-C7-C8-C9 1°; N12-C13-C14-F15 0° | 0.059 |
| 4 | C1-C2-N4-C5 -178°; C2-N4-C5-C6 179°; C6-C7-C8-C9 180°; N12-C13-C14-F15 0° | 0.109 |
| 5 | C1-C2-N4-C5 -1°; C2-N4-C5-C6 -174°; C6-C7-C8-C9 -1°; N12-C13-C14-F15 -61° | 0.157 |

## NCS[C@H]1C[C@H](CBr)[C@H](Cl)C1

| conformer | shape | relative energy (eV) |
| --- | --- | --- |
| 1 | H12-N1-C2-S3 52°; N1-C2-S3-C4 69°; C2-S3-C4-C5 72°; C5-C6-C7-Br8 177° | 0.000 |
| 2 | H12-N1-C2-S3 51°; N1-C2-S3-C4 69°; C2-S3-C4-C5 71°; C5-C6-C7-Br8 65° | 0.034 |
| 3 | H12-N1-C2-S3 60°; N1-C2-S3-C4 179°; C2-S3-C4-C5 71°; C5-C6-C7-Br8 177° | 0.045 |
| 4 | H12-N1-C2-S3 -63°; N1-C2-S3-C4 -64°; C2-S3-C4-C5 84°; C5-C6-C7-Br8 177° | 0.056 |
| 5 | H12-N1-C2-S3 58°; N1-C2-S3-C4 -177°; C2-S3-C4-C5 177°; C5-C6-C7-Br8 177° | 0.058 |